Effects of one substituent (calculated, gas phase, 298.15 K, ±0.5 kcal/mol)

Bond dissociation enthalpy:

substituent,molecule,product,bond dissociation enthalpy (kcal/mol)
hydroxymethyl,N=C(CO)CC(N)=O,[N]=C(CO)CC(N)=O + [H],91.1
isopropenyl,C=C(C)C(=N)CC(N)=O,C=C(C)C(=[N])CC(N)=O + [H],91.4
4-aminophenyl,N=C(CC(N)=O)c1ccc(N)cc1,[N]=C(CC(N)=O)c1ccc(N)cc1 + [H],91.9
H,N=CCC(N)=O,[N]=CCC(N)=O + [H],92.1
cyanomethyl,N#CCC(=N)CC(N)=O,[N]=C(CC#N)CC(N)=O + [H],93.0
mercapto,N=C(S)CC(N)=O,[N]=C(S)CC(N)=O + [H],93.3
chloromethyl,N=C(CCl)CC(N)=O,[N]=C(CCl)CC(N)=O + [H],93.8
carbamoyl,N=C(CC(N)=O)C(N)=O,[N]=C(CC(N)=O)C(N)=O + [H],93.9
bromo,N=C(Br)CC(N)=O,[N]=C(Br)CC(N)=O + [H],94.2

substituent,molecule,product,bond dissociation enthalpy (kcal/mol)
H,N#Cc1ccncc1,N#Cc1[c]cncc1 + [H],115.0
aminomethyl,N#Cc1ccnc(CN)c1,N#Cc1[c]cnc(CN)c1 + [H],115.3
isopropyl,CC(C)c1cc(C#N)ccn1,CC(C)c1cc(C#N)[c]cn1 + [H],115.3
ethyl,CCc1cc(C#N)ccn1,CCc1cc(C#N)[c]cn1 + [H],115.4
tert-butyl,CC(C)(C)c1cc(C#N)ccn1,CC(C)(C)c1cc(C#N)[c]cn1 + [H],115.4
methoxycarbonyl,COC(=O)c1cc(C#N)ccn1,COC(=O)c1cc(C#N)[c]cn1 + [H],115.4
benzyl,N#Cc1ccnc(Cc2ccccc2)c1,N#Cc1[c]cnc(Cc2ccccc2)c1 + [H],115.4
acetyl,CC(=O)c1cc(C#N)ccn1,CC(=O)c1cc(C#N)[c]cn1 + [H],115.5
ethynyl,C#Cc1cc(C#N)ccn1,C#Cc1cc(C#N)[c]cn1 + [H],115.5
formyl,N#Cc1ccnc(C=O)c1,N#Cc1[c]cnc(C=O)c1 + [H],115.6
phenyl,N#Cc1ccnc(-c2ccccc2)c1,N#Cc1[c]cnc(-c2ccccc2)c1 + [H],115.6
vinyl,C=Cc1cc(C#N)ccn1,C=Cc1cc(C#N)[c]cn1 + [H],115.6
cyclopropyl,N#Cc1ccnc(C2CC2)c1,N#Cc1[c]cnc(C2CC2)c1 + [H],115.6
carbamoyl,N#Cc1ccnc(C(N)=O)c1,N#Cc1[c]cnc(C(N)=O)c1 + [H],115.7
methylsulfonyl,CS(=O)(=O)c1cc(C#N)ccn1,CS(=O)(=O)c1cc(C#N)[c]cn1 + [H],115.8
trifluoromethyl,N#Cc1ccnc(C(F)(F)F)c1,N#Cc1[c]cnc(C(F)(F)F)c1 + [H],115.8
cyano,N#Cc1ccnc(C#N)c1,N#Cc1[c]cnc(C#N)c1 + [H],115.8
hydroxymethyl,N#Cc1ccnc(CO)c1,N#Cc1[c]cnc(CO)c1 + [H],115.9
methylthio,CSc1cc(C#N)ccn1,CSc1cc(C#N)[c]cn1 + [H],116.0
bromo,N#Cc1ccnc(Br)c1,N#Cc1[c]cnc(Br)c1 + [H],116.0
mercapto,N#Cc1ccnc(S)c1,N#Cc1[c]cnc(S)c1 + [H],116.0
carboxy,N#Cc1ccnc(C(=O)O)c1,N#Cc1[c]cnc(C(=O)O)c1 + [H],116.1
chloro,N#Cc1ccnc(Cl)c1,N#Cc1[c]cnc(Cl)c1 + [H],116.1
acetoxy,CC(=O)Oc1cc(C#N)ccn1,CC(=O)Oc1cc(C#N)[c]cn1 + [H],116.2
acetamido,CC(=O)Nc1cc(C#N)ccn1,CC(=O)Nc1cc(C#N)[c]cn1 + [H],116.2
nitro,N#Cc1ccnc([N+](=O)[O-])c1,N#Cc1[c]cnc([N+](=O)[O-])c1 + [H],116.2
amino,N#Cc1ccnc(N)c1,N#Cc1[c]cnc(N)c1 + [H],116.4
dimethylamino,CN(C)c1cc(C#N)ccn1,CN(C)c1cc(C#N)[c]cn1 + [H],116.5
methoxy,COc1cc(C#N)ccn1,COc1cc(C#N)[c]cn1 + [H],116.5
fluoro,N#Cc1ccnc(F)c1,N#Cc1[c]cnc(F)c1 + [H],116.6
hydroxy,N#Cc1ccnc(O)c1,N#Cc1[c]cnc(O)c1 + [H],116.6

Deprotonation enthalpy:

substituent,molecule,product,deprotonation enthalpy (kcal/mol)
methylsulfonyl,CS(=O)(=O)C(N)C(=O)OCC(=O)O,CS(=O)(=O)C(N)C(=O)O[CH-]C(=O)O,349.9
carboxy,NC(C(=O)O)C(=O)OCC(=O)O,NC(C(=O)O)C(=O)O[CH-]C(=O)O,352.3
cyano,N#CC(N)C(=O)OCC(=O)O,N#CC(N)C(=O)O[CH-]C(=O)O,353.5
hydroxymethyl,NC(CO)C(=O)OCC(=O)O,NC(CO)C(=O)O[CH-]C(=O)O,353.6
nitro,NC(C(=O)OCC(=O)O)[N+](=O)[O-],NC(C(=O)O[CH-]C(=O)O)[N+](=O)[O-],354.0
hydroxy,NC(O)C(=O)OCC(=O)O,NC(O)C(=O)O[CH-]C(=O)O,354.0
acetyl,CC(=O)C(N)C(=O)OCC(=O)O,CC(=O)C(N)C(=O)O[CH-]C(=O)O,354.2
acetamido,CC(=O)NC(N)C(=O)OCC(=O)O,CC(=O)NC(N)C(=O)O[CH-]C(=O)O,354.7
trifluoromethyl,NC(C(=O)OCC(=O)O)C(F)(F)F,NC(C(=O)O[CH-]C(=O)O)C(F)(F)F,354.8
formyl,NC(C=O)C(=O)OCC(=O)O,NC(C=O)C(=O)O[CH-]C(=O)O,355.6
bromo,NC(Br)C(=O)OCC(=O)O,NC(Br)C(=O)O[CH-]C(=O)O,356.6
chloro,NC(Cl)C(=O)OCC(=O)O,NC(Cl)C(=O)O[CH-]C(=O)O,357.2
methoxycarbonyl,COC(=O)C(N)C(=O)OCC(=O)O,COC(=O)C(N)C(=O)O[CH-]C(=O)O,357.2
aminomethyl,NCC(N)C(=O)OCC(=O)O,NCC(N)C(=O)O[CH-]C(=O)O,357.2
fluoro,NC(F)C(=O)OCC(=O)O,NC(F)C(=O)O[CH-]C(=O)O,357.8
methylthio,CSC(N)C(=O)OCC(=O)O,CSC(N)C(=O)O[CH-]C(=O)O,357.9
phenyl,NC(C(=O)OCC(=O)O)c1ccccc1,NC(C(=O)O[CH-]C(=O)O)c1ccccc1,358.0
acetoxy,CC(=O)OC(N)C(=O)OCC(=O)O,CC(=O)OC(N)C(=O)O[CH-]C(=O)O,358.2
benzyl,NC(Cc1ccccc1)C(=O)OCC(=O)O,NC(Cc1ccccc1)C(=O)O[CH-]C(=O)O,358.6
methoxy,COC(N)C(=O)OCC(=O)O,COC(N)C(=O)O[CH-]C(=O)O,358.9
mercapto,NC(S)C(=O)OCC(=O)O,NC(S)C(=O)O[CH-]C(=O)O,359.0
amino,NC(N)C(=O)OCC(=O)O,NC(N)C(=O)O[CH-]C(=O)O,359.0
carbamoyl,NC(=O)C(N)C(=O)OCC(=O)O,NC(=O)C(N)C(=O)O[CH-]C(=O)O,359.4
ethynyl,C#CC(N)C(=O)OCC(=O)O,C#CC(N)C(=O)O[CH-]C(=O)O,359.4
tert-butyl,CC(C)(C)C(N)C(=O)OCC(=O)O,CC(C)(C)C(N)C(=O)O[CH-]C(=O)O,359.8
vinyl,C=CC(N)C(=O)OCC(=O)O,C=CC(N)C(=O)O[CH-]C(=O)O,359.8
dimethylamino,CN(C)C(N)C(=O)OCC(=O)O,CN(C)C(N)C(=O)O[CH-]C(=O)O,359.9
cyclopropyl,NC(C(=O)OCC(=O)O)C1CC1,NC(C(=O)O[CH-]C(=O)O)C1CC1,360.2
ethyl,CCC(N)C(=O)OCC(=O)O,CCC(N)C(=O)O[CH-]C(=O)O,360.2
H,NCC(=O)OCC(=O)O,NCC(=O)O[CH-]C(=O)O,361.3
isopropyl,CC(C)C(N)C(=O)OCC(=O)O,CC(C)C(N)C(=O)O[CH-]C(=O)O,362.0
methyl,CC(N)C(=O)OCC(=O)O,CC(N)C(=O)O[CH-]C(=O)O,362.7